## Effects of one substituent (computed, isolated molecules, 298.15 K, ±0.6 kcal/mol)

### Bond dissociation enthalpy

| substituent | molecule | product | bond dissociation enthalpy (kcal/mol) |
| --- | --- | --- | --- |
| 4-methylphenyl | Cc1ccc(C(CN)CC2CCC2)cc1 | Cc1ccc([CH]CC2CCC2)cc1 + [CH2]N | 70.6 |
| phenyl | NCC(CC1CCC1)c1ccccc1 | [CH2]N + [CH](CC1CCC1)c1ccccc1 | 70.7 |
| amino | NCC(N)CC1CCC1 | [CH2]N + N[CH]CC1CCC1 | 76.0 |
| carbamoyl | NCC(CC1CCC1)C(N)=O | [CH2]N + NC(=O)[CH]CC1CCC1 | 77.5 |
| H | NCCCC1CCC1 | [CH2]N + [CH2]CC1CCC1 | 81.9 |

| substituent | molecule | product | bond dissociation enthalpy (kcal/mol) |
| --- | --- | --- | --- |
| chloro | O=C(O)CNS(=O)(=O)CCl | O=C(O)CNS(=O)(=O)[CH]Cl + [H] | 97.5 |
| cyclopropyl | O=C(O)CNS(=O)(=O)CC1CC1 | O=C(O)CNS(=O)(=O)[CH]C1CC1 + [H] | 98.3 |
| carboxy | O=C(O)CNS(=O)(=O)CC(=O)O | O=C(O)[CH]S(=O)(=O)NCC(=O)O + [H] | 98.4 |
| acetyl | CC(=O)CS(=O)(=O)NCC(=O)O | CC(=O)[CH]S(=O)(=O)NCC(=O)O + [H] | 98.4 |
| methoxycarbonyl | COC(=O)CS(=O)(=O)NCC(=O)O | COC(=O)[CH]S(=O)(=O)NCC(=O)O + [H] | 98.7 |

### Imine formation with methylamine with CN

| substituent | molecule | product | reaction enthalpy (kcal/mol) |
| --- | --- | --- | --- |
| carbamoyl | C[Si](C)(C)CC(=O)CC(N)=O | CN=C(CC(N)=O)C[Si](C)(C)C + O | -0.1 |
| hydroxymethyl | C[Si](C)(C)CC(=O)CCO | CN=C(CCO)C[Si](C)(C)C + O | 0.1 |
| methoxycarbonyl | COC(=O)CC(=O)C[Si](C)(C)C | CN=C(CC(=O)OC)C[Si](C)(C)C + O | 0.4 |
| 2-thienyl | C[Si](C)(C)CC(=O)Cc1cccs1 | CN=C(Cc1cccs1)C[Si](C)(C)C + O | 1.6 |
| ethyl | CCCC(=O)C[Si](C)(C)C | CCCC(C[Si](C)(C)C)=NC + O | 1.7 |